## Reaction enthalpies from bond strengths (computed, isolated molecules, 298.15 K, bond dissociation enthalpies in kJ/mol, ±2 kJ/mol)

C=CC(N)C(=O)OCC(C)=O + hydrogen ([H][H]) -> C=CCC(=O)OCC(C)=O + ammonia (N)
Broken: C-N in C=CC(N)C(=O)OCC(C)=O 284, H-H in hydrogen ([H][H]) 435
Formed: C-H in C=CCC(=O)OCC(C)=O 342, N-H in ammonia (N) 449
ΔH = 719 - 791 = -72 kJ/mol